# Reaction enthalpies from bond strengths (computed, isolated molecules, 298.15 K, bond dissociation enthalpies in kJ/mol, ±2 kJ/mol)

CS(=O)(=O)C=CCN + N (ammonia) → CS(N)(=O)=O + C=CCN
Broken: S-C in CS(=O)(=O)C=CCN 345.5, N-H in N (ammonia) 448.6
Formed: S-N in CS(N)(=O)=O 328.2, C-H in C=CCN 465.9
ΔH = 794.1 - 794.1 = 0.0 kJ/mol

CS(=O)(=O)C=CCS(C)(=O)=O + F (hydrogen fluoride) → CS(=O)(=O)C=CF + CS(C)(=O)=O (dimethyl sulfone)
Broken: C-C in CS(=O)(=O)C=CCS(C)(=O)=O 435.4, F-H in F (hydrogen fluoride) 570.3
Formed: C-F in CS(=O)(=O)C=CF 514.3, C-H in CS(C)(=O)=O (dimethyl sulfone) 437.7
ΔH = 1005.7 - 952.0 = 53.7 kJ/mol

CS(=O)(=O)CC=CC#N + Cl (hydrogen chloride) → N#CC=CCl + CS(C)(=O)=O (dimethyl sulfone)
Broken: C-C in CS(=O)(=O)CC=CC#N 448.6, Cl-H in Cl (hydrogen chloride) 431.1
Formed: C-Cl in N#CC=CCl 400.9, C-H in CS(C)(=O)=O (dimethyl sulfone) 437.7
ΔH = 879.7 - 838.6 = 41.1 kJ/mol

CS(=O)(=O)CC=CCC#N + CCl (chloromethane) → CC#N (acetonitrile) + CS(=O)(=O)CC=CCCl
Broken: C-C in CS(=O)(=O)CC=CCC#N 436.1, C-Cl in CCl (chloromethane) 349.7
Formed: C-C in CC#N (acetonitrile) 511.7, C-Cl in CS(=O)(=O)CC=CCCl 289.3
ΔH = 785.8 - 801.0 = -15.2 kJ/mol